Computed enthalpies of isomers (isolated molecules, 298.15 K, ±0.009 eV)

**C6H7BrO2**

| isomer | relative enthalpy (eV) |
| --- | --- |
| COC(=O)/C=C/C=C/Br | 0.000 |
| COC(=O)/C=C/C=C\Br | 0.005 |
| COC(=O)/C=C\C=C/Br | 0.041 |
| COC(=O)/C=C\C=C\Br | 0.059 |

**C14H30N4O**

| isomer | relative enthalpy (eV) |
| --- | --- |
| CC[C@@H]1CCN[C@@H]([C@H](N)N(C)C)[C@H]1C(=O)CN(C)C | 0.000 |
| CC[C@@H]1CCN[C@H]([C@@H](N)N(C)C)[C@H]1C(=O)CN(C)C | 0.116 |
| CC[C@@H]1CCN[C@@H]([C@@H](N)N(C)C)[C@H]1C(=O)CN(C)C | 0.265 |
| CC[C@@H]1CCN[C@H]([C@@H](N)N(C)C)[C@@H]1C(=O)CN(C)C | 0.341 |

**C8H16BrNS**

| isomer | relative enthalpy (eV) |
| --- | --- |
| CS[C@@H]1CCCCN1[C@@H](C)Br | 0.000 |
| CS[C@@H]1CCCCN1[C@H](C)Br | 0.112 |